## Dissociation curves of CC(C)CC=N and O=c1cccc[nH]1, N···H (computed, gas phase, molecules kept rigid in the shapes that they have in contact, zero with the same shapes far apart, ±0.1 kcal/mol)

| distance (Å) | energy (kcal/mol) |
| --- | --- |
| 1.55 | -6.0 |
| 1.75 | -11.3 |
| 1.95 | -12.5 |
| 2.15 | -11.8 |
| 2.35 | -10.4 |
| 2.65 | -8.1 |
| 2.95 | -6.2 |
| 3.45 | -3.9 |
| 3.95 | -2.5 |
| 4.95 | -1.1 |
| 5.95 | -0.6 |
| 7.95 | -0.2 |